Reaction thermochemistry, computed (isolated molecules, 298.15 K, ±0.6 to 1.2 kcal/mol)

{"reaction": "CCC(c1nnns1)(c1nnoc1C(F)(F)F)C(C)(O)NNC + methane, C ⇌ CCC(c1nnoc1C(F)(F)F)C(C)(O)NNC + Cc1nnns1", "type": "exchange of groups with methane", "heat_of_reaction_kcal_per_mol": -1.3, "gibbs_energy_of_reaction_kcal_per_mol": -6.1, "log10_k": 4.5}
{"reaction": "CCC(c1nnns1)(c1nnoc1C(F)(F)F)C(C)(O)NNC ⇌ C=C(NNC)C(CC)(c1nnns1)c1nnoc1C(F)(F)F + water, O", "type": "loss of water", "heat_of_reaction_kcal_per_mol": 15.3, "gibbs_energy_of_reaction_kcal_per_mol": 3.1, "log10_k": -2.3}
{"reaction": "CCC(c1nnns1)(c1nnoc1C(F)(F)F)C(C)(O)NNC + chlorine, ClCl ⇌ CNNC(C)(O)C(c1nnns1)(c1nnoc1C(F)(F)F)C(C)Cl + hydrogen chloride, Cl", "type": "chlorination of a saturated carbon", "heat_of_reaction_kcal_per_mol": -23.8, "gibbs_energy_of_reaction_kcal_per_mol": -22.6, "log10_k": 16.5}
{"reaction": "CCC(c1nnns1)(c1nnoc1C(F)(F)F)C(C)(O)NNC + chlorine, ClCl ⇌ CCC(c1nnns1)(c1nnoc1C(F)(F)F)C(C)(O)NNCCl + hydrogen chloride, Cl", "type": "chlorination of a saturated carbon", "heat_of_reaction_kcal_per_mol": -32.3, "gibbs_energy_of_reaction_kcal_per_mol": -31.4, "log10_k": 23.0}
{"reaction": "CCC(c1nnns1)(c1nnoc1C(F)(F)F)C(C)(O)NNC + methane, C ⇌ CCC(c1nnns1)(c1nnoc1C)C(C)(O)NNC + fluoroform, FC(F)F", "type": "exchange of groups with methane", "heat_of_reaction_kcal_per_mol": -5.7, "gibbs_energy_of_reaction_kcal_per_mol": -8.4, "log10_k": 6.1}
{"reaction": "C#Cc1cnc(C(=O)OC)cn1 + chlorine, ClCl ⇌ C#Cc1cnc(C(=O)OC)c(Cl)n1 + hydrogen chloride, Cl", "type": "chlorination of the aromatic ring", "heat_of_reaction_kcal_per_mol": -25.1, "gibbs_energy_of_reaction_kcal_per_mol": -24.7, "log10_k": 18.1}
{"reaction": "C#Cc1cnc(C(=O)OC)cn1 + water, O ⇌ C#Cc1cnc(C(=O)O)cn1 + methanol, CO", "type": "hydrolysis of the C(=O)-O bond", "heat_of_reaction_kcal_per_mol": 3.2, "gibbs_energy_of_reaction_kcal_per_mol": 2.3, "log10_k": -1.7}
{"reaction": "C#Cc1cnc(C(=O)OC)cn1 + nitric acid, O[N+](=O)[O-] ⇌ C#Cc1cnc(C(=O)OC)c([N+](=O)[O-])n1 + water, O", "type": "nitration of the aromatic ring with nitric acid", "heat_of_reaction_kcal_per_mol": -20.8, "gibbs_energy_of_reaction_kcal_per_mol": -19.5, "log10_k": 14.3}
{"reaction": "C#Cc1cnc(C(=O)OC)cn1 + nitric acid, O[N+](=O)[O-] ⇌ C#Cc1ncc(C(=O)OC)nc1[N+](=O)[O-] + water, O", "type": "nitration of the aromatic ring with nitric acid", "heat_of_reaction_kcal_per_mol": -22.0, "gibbs_energy_of_reaction_kcal_per_mol": -21.0, "log10_k": 15.4}
{"reaction": "C#Cc1cnc(C(=O)OC)cn1 + chlorine, ClCl ⇌ C#Cc1cnc(C(=O)OCCl)cn1 + hydrogen chloride, Cl", "type": "chlorination of a saturated carbon", "heat_of_reaction_kcal_per_mol": -27.6, "gibbs_energy_of_reaction_kcal_per_mol": -26.7, "log10_k": 19.6}
{"reaction": "C#Cc1cnc(C(=O)OC)cn1 + chlorine, ClCl ⇌ C#Cc1ncc(C(=O)OC)nc1Cl + hydrogen chloride, Cl", "type": "chlorination of the aromatic ring", "heat_of_reaction_kcal_per_mol": -28.6, "gibbs_energy_of_reaction_kcal_per_mol": -28.0, "log10_k": 20.5}
{"reaction": "O=C1C=CCC(c2ccc([N+](=O)[O-])cc2)C1 + hydroxylamine, NO ⇌ O=[N+]([O-])c1ccc(C2CC=CC(=NO)C2)cc1 + water, O", "type": "oxime formation", "heat_of_reaction_kcal_per_mol": -12.6, "gibbs_energy_of_reaction_kcal_per_mol": -10.8, "log10_k": 7.9}
{"reaction": "O=C1C=CCC(c2ccc([N+](=O)[O-])cc2)C1 + hydrogen cyanide, C#N ⇌ N#CC1(O)C=CCC(c2ccc([N+](=O)[O-])cc2)C1", "type": "addition of hydrogen cyanide to the carbonyl group", "heat_of_reaction_kcal_per_mol": -7.3, "gibbs_energy_of_reaction_kcal_per_mol": 4.0, "log10_k": -2.9}
{"reaction": "O=C1C=CCC(c2ccc([N+](=O)[O-])cc2)C1 + 3 hydrogen, [H][H] ⇌ Nc1ccc(C2CC=CC(=O)C2)cc1 + 2 water, O", "type": "reduction of the nitro group with hydrogen", "heat_of_reaction_kcal_per_mol": -109.5, "gibbs_energy_of_reaction_kcal_per_mol": -106.4, "log10_k": 78.0}
{"reaction": "O=C1C=CCC(c2ccc([N+](=O)[O-])cc2)C1 + nitric acid, O[N+](=O)[O-] ⇌ O=C1C=CCC(c2ccc([N+](=O)[O-])c([N+](=O)[O-])c2)C1 + water, O", "type": "nitration of the aromatic ring with nitric acid", "heat_of_reaction_kcal_per_mol": -18.9, "gibbs_energy_of_reaction_kcal_per_mol": -17.2, "log10_k": 12.6}
{"reaction": "O=C1C=CCC(c2ccc([N+](=O)[O-])cc2)C1 + hydrogen, [H][H] ⇌ O=C1CCCC(c2ccc([N+](=O)[O-])cc2)C1", "type": "hydrogenation of the C=C bond", "heat_of_reaction_kcal_per_mol": -25.6, "gibbs_energy_of_reaction_kcal_per_mol": -16.8, "log10_k": 12.3}
{"reaction": "O=C1C=CCC(c2ccc([N+](=O)[O-])cc2)C1 + water, O ⇌ O=C1CC(O)CC(c2ccc([N+](=O)[O-])cc2)C1", "type": "addition of water to the C=C bond", "heat_of_reaction_kcal_per_mol": -7.8, "gibbs_energy_of_reaction_kcal_per_mol": 3.7, "log10_k": -2.7}
{"reaction": "O=C1C=CCC(c2ccc([N+](=O)[O-])cc2)C1 + hydrogen bromide, Br ⇌ O=C1CC(c2ccc([N+](=O)[O-])cc2)CCC1Br", "type": "addition of hydrogen bromide to the C=C bond", "heat_of_reaction_kcal_per_mol": -12.7, "gibbs_energy_of_reaction_kcal_per_mol": -1.3, "log10_k": 0.9}
{"reaction": "O=C1C=CCC(c2ccc([N+](=O)[O-])cc2)C1 + nitric acid, O[N+](=O)[O-] ⇌ O=C1C=CCC(c2ccc([N+](=O)[O-])cc2[N+](=O)[O-])C1 + water, O", "type": "nitration of the aromatic ring with nitric acid", "heat_of_reaction_kcal_per_mol": -24.3, "gibbs_energy_of_reaction_kcal_per_mol": -22.5, "log10_k": 16.5}
{"reaction": "c1ncc2c(n1)C1CCCCC1CCCN2 + chlorine, ClCl ⇌ ClC1CCCC2c3ncncc3NCCCC12 + hydrogen chloride, Cl", "type": "chlorination of a saturated carbon", "heat_of_reaction_kcal_per_mol": -32.0, "gibbs_energy_of_reaction_kcal_per_mol": -31.3, "log10_k": 22.9}
{"reaction": "c1ncc2c(n1)C1CCCCC1CCCN2 + nitric acid, O[N+](=O)[O-] ⇌ O=[N+]([O-])c1ncc2c(n1)C1CCCCC1CCCN2 + water, O", "type": "nitration of the aromatic ring with nitric acid", "heat_of_reaction_kcal_per_mol": -20.6, "gibbs_energy_of_reaction_kcal_per_mol": -19.4, "log10_k": 14.2}
{"reaction": "c1ncc2c(n1)C1CCCCC1CCCN2 + chlorine, ClCl ⇌ ClC1CCC2CCCCC2c2ncncc2N1 + hydrogen chloride, Cl", "type": "chlorination of a saturated carbon", "heat_of_reaction_kcal_per_mol": -34.9, "gibbs_energy_of_reaction_kcal_per_mol": -34.1, "log10_k": 25.0}
{"reaction": "c1ncc2c(n1)C1CCCCC1CCCN2 + nitric acid, O[N+](=O)[O-] ⇌ O=[N+]([O-])c1ncnc2c1NCCCC1CCCCC21 + water, O", "type": "nitration of the aromatic ring with nitric acid", "heat_of_reaction_kcal_per_mol": -22.8, "gibbs_energy_of_reaction_kcal_per_mol": -21.5, "log10_k": 15.8}
{"reaction": "c1ncc2c(n1)C1CCCCC1CCCN2 + chlorine, ClCl ⇌ Clc1ncc2c(n1)C1CCCCC1CCCN2 + hydrogen chloride, Cl", "type": "chlorination of the aromatic ring", "heat_of_reaction_kcal_per_mol": -30.2, "gibbs_energy_of_reaction_kcal_per_mol": -29.7, "log10_k": 21.8}
{"reaction": "c1ncc2c(n1)C1CCCCC1CCCN2 + chlorine, ClCl ⇌ Clc1ncnc2c1NCCCC1CCCCC21 + hydrogen chloride, Cl", "type": "chlorination of the aromatic ring", "heat_of_reaction_kcal_per_mol": -27.4, "gibbs_energy_of_reaction_kcal_per_mol": -26.5, "log10_k": 19.4}
{"reaction": "NC(=O)c1cc(N)nc(F)n1 + chlorine, ClCl ⇌ NC(=O)c1nc(F)nc(N)c1Cl + hydrogen chloride, Cl", "type": "chlorination of the aromatic ring", "heat_of_reaction_kcal_per_mol": -23.2, "gibbs_energy_of_reaction_kcal_per_mol": -22.7, "log10_k": 16.6}
{"reaction": "NC(=O)c1cc(N)nc(F)n1 + nitric acid, O[N+](=O)[O-] ⇌ NC(=O)c1nc(F)nc(N)c1[N+](=O)[O-] + water, O", "type": "nitration of the aromatic ring with nitric acid", "heat_of_reaction_kcal_per_mol": -19.5, "gibbs_energy_of_reaction_kcal_per_mol": -17.4, "log10_k": 12.8}
{"reaction": "NC(=O)c1cc(N)nc(F)n1 + water, O ⇌ ammonia, N + Nc1cc(C(=O)O)nc(F)n1", "type": "hydrolysis of the C(=O)-N bond", "heat_of_reaction_kcal_per_mol": 4.6, "gibbs_energy_of_reaction_kcal_per_mol": 4.7, "log10_k": -3.5}
{"reaction": "C=CC=C(C(=O)Oc1ccccc1)S(C)=O + water, O ⇌ C=CC=C(C(=O)O)S(C)=O + phenol, Oc1ccccc1", "type": "hydrolysis of the C(=O)-O bond", "heat_of_reaction_kcal_per_mol": -2.7, "gibbs_energy_of_reaction_kcal_per_mol": -3.9, "log10_k": 2.8}
{"reaction": "C=CC=C(C(=O)Oc1ccccc1)S(C)=O + bromine, BrBr ⇌ CS(=O)C(=CC(Br)CBr)C(=O)Oc1ccccc1", "type": "addition of bromine to the C=C bond", "heat_of_reaction_kcal_per_mol": -24.3, "gibbs_energy_of_reaction_kcal_per_mol": -12.3, "log10_k": 9.0}
{"reaction": "C=CC=C(C(=O)Oc1ccccc1)S(C)=O + water, O ⇌ C=CC(O)C(C(=O)Oc1ccccc1)S(C)=O", "type": "addition of water to the C=C bond", "heat_of_reaction_kcal_per_mol": -5.9, "gibbs_energy_of_reaction_kcal_per_mol": 5.6, "log10_k": -4.1}
{"reaction": "C=CC=C(C(=O)Oc1ccccc1)S(C)=O + nitric acid, O[N+](=O)[O-] ⇌ C=CC=C(C(=O)Oc1ccc([N+](=O)[O-])cc1)S(C)=O + water, O", "type": "nitration of the aromatic ring with nitric acid", "heat_of_reaction_kcal_per_mol": -29.4, "gibbs_energy_of_reaction_kcal_per_mol": -27.7, "log10_k": 20.3}
{"reaction": "C=CC=C(C(=O)Oc1ccccc1)S(C)=O + hydrogen bromide, Br ⇌ C=CCC(Br)(C(=O)Oc1ccccc1)S(C)=O", "type": "addition of hydrogen bromide to the C=C bond", "heat_of_reaction_kcal_per_mol": -8.4, "gibbs_energy_of_reaction_kcal_per_mol": 2.7, "log10_k": -2.0}
{"reaction": "C=CC=C(C(=O)Oc1ccccc1)S(C)=O + hydrogen, [H][H] ⇌ C=CCC(C(=O)Oc1ccccc1)S(C)=O", "type": "hydrogenation of the C=C bond", "heat_of_reaction_kcal_per_mol": -23.8, "gibbs_energy_of_reaction_kcal_per_mol": -15.2, "log10_k": 11.2}
{"reaction": "C=CC=C(C(=O)Oc1ccccc1)S(C)=O + hydrogen chloride, Cl ⇌ C=CCC(Cl)(C(=O)Oc1ccccc1)S(C)=O", "type": "addition of hydrogen chloride to the C=C bond", "heat_of_reaction_kcal_per_mol": -5.7, "gibbs_energy_of_reaction_kcal_per_mol": 5.2, "log10_k": -3.8}
{"reaction": "C=CC=C(C(=O)Oc1ccccc1)S(C)=O + ethylene, C=C ⇌ CS(=O)C1(C(=O)Oc2ccccc2)C=CCCC1", "type": "Diels-Alder reaction with ethylene", "heat_of_reaction_kcal_per_mol": -39.3, "gibbs_energy_of_reaction_kcal_per_mol": -25.0, "log10_k": 18.3}
{"reaction": "CCCOC(=O)c1cccc(Cl)c1 + nitric acid, O[N+](=O)[O-] ⇌ CCCOC(=O)c1cc(Cl)cc([N+](=O)[O-])c1 + water, O", "type": "nitration of the aromatic ring with nitric acid", "heat_of_reaction_kcal_per_mol": -28.3, "gibbs_energy_of_reaction_kcal_per_mol": -26.7, "log10_k": 19.6}
{"reaction": "CCCOC(=O)c1cccc(Cl)c1 + methane, C ⇌ ethane, CC + CCOC(=O)c1cccc(Cl)c1", "type": "exchange of groups with methane", "heat_of_reaction_kcal_per_mol": 2.7, "gibbs_energy_of_reaction_kcal_per_mol": 1.7, "log10_k": -1.2}
{"reaction": "CCCOC(=O)c1cccc(Cl)c1 + nitric acid, O[N+](=O)[O-] ⇌ CCCOC(=O)c1ccc([N+](=O)[O-])c(Cl)c1 + water, O", "type": "nitration of the aromatic ring with nitric acid", "heat_of_reaction_kcal_per_mol": -22.3, "gibbs_energy_of_reaction_kcal_per_mol": -21.1, "log10_k": 15.5}
{"reaction": "CCCOC(=O)c1cccc(Cl)c1 + chlorine, ClCl ⇌ CCC(Cl)OC(=O)c1cccc(Cl)c1 + hydrogen chloride, Cl", "type": "chlorination of a saturated carbon", "heat_of_reaction_kcal_per_mol": -30.6, "gibbs_energy_of_reaction_kcal_per_mol": -29.6, "log10_k": 21.7}
{"reaction": "CCCOC(=O)c1cccc(Cl)c1 + chlorine, ClCl ⇌ CCCOC(=O)c1cc(Cl)ccc1Cl + hydrogen chloride, Cl", "type": "chlorination of the aromatic ring", "heat_of_reaction_kcal_per_mol": -23.7, "gibbs_energy_of_reaction_kcal_per_mol": -23.0, "log10_k": 16.9}
{"reaction": "CCCOC(=O)c1cccc(Cl)c1 + chlorine, ClCl ⇌ CC(Cl)COC(=O)c1cccc(Cl)c1 + hydrogen chloride, Cl", "type": "chlorination of a saturated carbon", "heat_of_reaction_kcal_per_mol": -30.3, "gibbs_energy_of_reaction_kcal_per_mol": -29.1, "log10_k": 21.3}
{"reaction": "CCCOC(=O)c1cccc(Cl)c1 + water, O ⇌ 1-propanol, CCCO + O=C(O)c1cccc(Cl)c1", "type": "hydrolysis of the C(=O)-O bond", "heat_of_reaction_kcal_per_mol": 5.3, "gibbs_energy_of_reaction_kcal_per_mol": 3.7, "log10_k": -2.7}
{"reaction": "CCCOC(=O)c1cccc(Cl)c1 + chlorine, ClCl ⇌ CCCOC(=O)c1cc(Cl)cc(Cl)c1 + hydrogen chloride, Cl", "type": "chlorination of the aromatic ring", "heat_of_reaction_kcal_per_mol": -28.2, "gibbs_energy_of_reaction_kcal_per_mol": -27.6, "log10_k": 20.2}
{"reaction": "ON=Cc1nnc(O)o1 + methane, C ⇌ C=NO + Cc1nnc(O)o1", "type": "exchange of groups with methane", "heat_of_reaction_kcal_per_mol": 2.8, "gibbs_energy_of_reaction_kcal_per_mol": 0.7, "log10_k": -0.5}
{"reaction": "ON=Cc1nnc(O)o1 + hydrogen, [H][H] ⇌ ONCc1nnc(O)o1", "type": "hydrogenation of the C=N bond", "heat_of_reaction_kcal_per_mol": -14.7, "gibbs_energy_of_reaction_kcal_per_mol": -6.5, "log10_k": 4.8}